Bond strengths of C=CC1COC(N(C)C)C1 (calculated, isolated molecules, 298.15 K, ±0.5 kcal/mol)

{"bond": "C-N", "radicals_formed": "C=CC1C[CH]OC1 + C[N]C", "bond_dissociation_enthalpy_kcal_per_mol": 79.7}
{"bond": "C-N", "radicals_formed": "C=CC1COC([N]C)C1 + [CH3]", "bond_dissociation_enthalpy_kcal_per_mol": 80.1}
{"bond": "C-H", "radicals_formed": "C=C[C]1COC(N(C)C)C1 + [H]", "bond_dissociation_enthalpy_kcal_per_mol": 83.3}
{"bond": "C-H", "radicals_formed": "C=CC1CO[C](N(C)C)C1 + [H]", "bond_dissociation_enthalpy_kcal_per_mol": 92.4}
{"bond": "C-H", "radicals_formed": "C=CC1[CH]OC(N(C)C)C1 + [H]", "bond_dissociation_enthalpy_kcal_per_mol": 93.7}
{"bond": "C-H", "radicals_formed": "[CH2]N(C)C1CC(C=C)CO1 + [H]", "bond_dissociation_enthalpy_kcal_per_mol": 94.8}
{"bond": "C-H", "radicals_formed": "C=CC1[CH]C(N(C)C)OC1 + [H]", "bond_dissociation_enthalpy_kcal_per_mol": 98.8}
{"bond": "C-C", "radicals_formed": "[CH]=C + CN(C)C1C[CH]CO1", "bond_dissociation_enthalpy_kcal_per_mol": 99.1}
{"bond": "C-H", "radicals_formed": "C=[C]C1COC(N(C)C)C1 + [H]", "bond_dissociation_enthalpy_kcal_per_mol": 108.4}
{"bond": "C-H", "radicals_formed": "[CH]=CC1COC(N(C)C)C1 + [H]", "bond_dissociation_enthalpy_kcal_per_mol": 111.3}